**Bonds broken and formed, computed (gas phase, 298.15 K, bond dissociation enthalpies in kJ/mol, from a machine-learned potential, ±2 kJ/mol)**

C=CC(C)(C)CCN + ammonia, N → NCCN + C=CC(C)C: ΔH 39.6 kJ/mol
  broken: C-C in C=CC(C)(C)CCN 300.7, N-H in ammonia, N 448.6
  formed: C-N in NCCN 362.8, C-H in C=CC(C)C 346.9